Conformers of COC(=O)c1ccc2ccc(OC(C)=O)cc2n1 (calculated, gas phase, atoms numbered as in the SMILES, hydrogens last, ±0.1 kcal/mol)

conformer,shape,ΔE (kcal/mol)
1,C1-O2-C3-O4 0°; O2-C3-C5-C6 -178°; C10-C11-O12-C13 60°; C11-O12-C13-C14 -179°,0.00
2,C1-O2-C3-O4 0°; O2-C3-C5-C6 -179°; C10-C11-O12-C13 -125°; C11-O12-C13-C14 179°,0.59
3,C1-O2-C3-O4 0°; O2-C3-C5-C6 2°; C10-C11-O12-C13 -62°; C11-O12-C13-C14 -180°,1.43